A relaxed molecule, calculated positions (Å). Atoms in the order of the SMILES, hydrogens last

**CC/C(C)=C\c1ccc([N+](=O)[O-])cc1**

Angles: C1–C2–C3 113°, C2–C3–C4 115°, C2–C3–C5 125°, C4–C3–C5 120°, C3–C5–C6 128°, C5–C6–C7 123°, C5–C6–C14 118°, C7–C6–C14 118°, C6–C7–C8 121°, C7–C8–C9 119°, C8–C9–N10 119°, C8–C9–C13 122°, N10–C9–C13 119°, C9–N10–O11 118°, C9–N10–O12 118°, O11–N10–O12 125°, C9–C13–C14 118°, C6–C14–C13 121°

| atom | x (Å) | y (Å) | z (Å) |
| --- | --- | --- | --- |
| C1 | -2.271 | 0.397 | 2.163 |
| C2 | -2.103 | 0.575 | 0.654 |
| C3 | -1.130 | 1.665 | 0.296 |
| C4 | -1.630 | 3.064 | 0.502 |
| C5 | 0.099 | 1.461 | -0.209 |
| C6 | 0.764 | 0.182 | -0.497 |
| C7 | 0.675 | -0.935 | 0.341 |
| C8 | 1.335 | -2.116 | 0.034 |
| C9 | 2.097 | -2.172 | -1.122 |
| N10 | 2.801 | -3.415 | -1.449 |
| O11 | 3.467 | -3.436 | -2.474 |
| O12 | 2.683 | -4.355 | -0.676 |
| C13 | 2.228 | -1.082 | -1.969 |
| C14 | 1.564 | 0.090 | -1.644 |
| H15 | -1.323 | 0.146 | 2.638 |
| H16 | -2.642 | 1.308 | 2.631 |
| H17 | -2.981 | -0.400 | 2.379 |
| H18 | -3.073 | 0.840 | 0.224 |
| H19 | -1.804 | -0.367 | 0.198 |
| H20 | -1.887 | 3.237 | 1.548 |
| H21 | -0.886 | 3.802 | 0.210 |
| H22 | -2.537 | 3.236 | -0.080 |
| H23 | 0.671 | 2.340 | -0.491 |
| H24 | 0.109 | -0.873 | 1.259 |
| H25 | 1.279 | -2.979 | 0.679 |
| H26 | 2.838 | -1.163 | -2.854 |
| H27 | 1.658 | 0.951 | -2.291 |